Calculated heats of reaction (isolated molecules, 298.15 K, ±0.03 eV):

reaction                                                                                                       ΔH (eV)  Gibbs energy of reaction (eV)
CC(=O)NC1CCCC(C2CC2)C1 + chlorine (ClCl) = CC(=O)NC1CCCC(C2(Cl)CC2)C1 + hydrogen chloride (Cl)                 -1.331   -1.286
CC(=O)NC1CCCC(C2CC2)C1 + hydrogen ([H][H]) = CCCC1CCCC(NC(C)=O)C1                                              -1.529   -1.198
CCc1cc(SC)nc(Cc2ccccc2)n1 + chlorine (ClCl) = CSc1cc(CCCl)nc(Cc2ccccc2)n1 + hydrogen chloride (Cl)             -1.245   -1.196
CCc1cc(SC)nc(Cc2ccccc2)n1 + nitric acid (O[N+](=O)[O-]) = CCc1cc(SC)nc(Cc2ccccc2[N+](=O)[O-])n1 + water (O)    -1.308   -1.203
diazomethylbenzene ([N-]=[N+]=Cc1ccccc1) + chlorine (ClCl) = [N-]=[N+]=Cc1ccc(Cl)cc1 + hydrogen chloride (Cl)  -1.263   -1.245
diazomethylbenzene ([N-]=[N+]=Cc1ccccc1) + methane (C) = diazomethane (C=[N+]=[N-]) + toluene (Cc1ccccc1)      0.314    0.225
CNC(=O)NOc1ccccc1 + nitric acid (O[N+](=O)[O-]) = CNC(=O)NOc1ccccc1[N+](=O)[O-] + water (O)                    -1.171   -1.084
CNC(=O)NOc1ccccc1 + chlorine (ClCl) = CNC(=O)NOc1ccccc1Cl + hydrogen chloride (Cl)                             -1.198   -1.162
Nc1ncc(Cc2ccccc2)cn1 + nitric acid (O[N+](=O)[O-]) = Nc1ncc(Cc2ccccc2[N+](=O)[O-])cn1 + water (O)              -1.237   -1.147
Nc1ncc(Cc2ccccc2)cn1 + nitric acid (O[N+](=O)[O-]) = Nc1ncc(Cc2cccc([N+](=O)[O-])c2)cn1 + water (O)            -1.322   -1.248
CC(=O)NC=CC[SiH3] + hydrogen bromide (Br) = CC(=O)NCC(Br)C[SiH3]                                               -0.651   -0.182
CC(=O)NC=CC[SiH3] + hydrogen chloride (Cl) = CC(=O)NC(Cl)CC[SiH3]                                              -0.533   -0.082